Conformers (computed, gas phase, atoms numbered as in the SMILES, hydrogens last, ±0.4 kJ/mol)

CO[C@@]1(N)CC[C@@H](F)[C@@]1(N)N(C)C:

conformer: shape | relative energy (kJ/mol)
- 1: C1-O2-C3-N4 -178°; O2-C3-N4-H17 75°; C7-C9-N10-H24 -150°; C7-C9-N11-C12 -54°; hydrogen bond N10-H···N4 2.13 Å | 0.00
- 2: C1-O2-C3-N4 -67°; O2-C3-N4-H17 -33°; C7-C9-N10-H24 -149°; C7-C9-N11-C12 38°; hydrogen bond N10-H···N4 2.21 Å | 2.85
- 3: C1-O2-C3-N4 -69°; O2-C3-N4-H17 -49°; C7-C9-N10-H24 -166°; C7-C9-N11-C12 -49° | 5.77
- 4: C1-O2-C3-N4 -49°; O2-C3-N4-H17 163°; C7-C9-N10-H24 172°; C7-C9-N11-C12 -51° | 8.00
- 5: C1-O2-C3-N4 -61°; O2-C3-N4-H17 -65°; C7-C9-N10-H24 -166°; C7-C9-N11-C12 173° | 11.30

CO[C@@]1(N)CC[C@@H](F)[C@]1(N)N(C)C:

- 1: C1-O2-C3-N4 -70°; O2-C3-N4-H17 59°; C7-C9-N10-H24 171°; C7-C9-N11-C12 50° | 0.00
- 2: C1-O2-C3-N4 -62°; O2-C3-N4-H17 -97°; C7-C9-N10-H24 168°; C7-C9-N11-C12 52°; hydrogen bond N4-H···N11 2.21 Å | 3.06
- 3: C1-O2-C3-N4 -69°; O2-C3-N4-H17 56°; C7-C9-N10-H24 2°; C7-C9-N11-C12 177° | 6.66
- 4: C1-O2-C3-N4 -61°; O2-C3-N4-H17 135°; C7-C9-N10-H24 -2°; C7-C9-N11-C12 60°; hydrogen bond N4-H···N11 2.17 Å; hydrogen bond N10-H···O2 2.16 Å | 9.06
- 5: C1-O2-C3-N4 -177°; O2-C3-N4-H17 47°; C7-C9-N10-H24 -170°; C7-C9-N11-C12 54° | 14.05

CO[C@@]1(N)CC[C@H](F)[C@]1(N)N(C)C:

- 1: C1-O2-C3-N4 -62°; O2-C3-N4-H17 -94°; C7-C9-N10-H24 -80°; C7-C9-N11-C12 50°; hydrogen bond N4-H···N11 2.24 Å | 0.00
- 2: C1-O2-C3-N4 -60°; O2-C3-N4-H17 -97°; C7-C9-N10-H24 142°; C7-C9-N11-C12 175°; hydrogen bond N4-H···N11 2.21 Å; hydrogen bond N10-H···O2 2.19 Å | 10.59
- 3: C1-O2-C3-N4 -65°; O2-C3-N4-H17 -74°; C7-C9-N10-H24 22°; C7-C9-N11-C12 53°; hydrogen bond N10-H···O2 2.19 Å | 17.59

CO[C@@]1(N)CC[C@@](NN)(C(F)(F)F)C1:

- 1: C1-O2-C3-N4 61°; O2-C3-N4-H18 76°; C6-C7-N8-N9 58°; C7-N8-N9-H25 -87°; C6-C7-C10-F11 176° | 0.00
- 2: C1-O2-C3-N4 -67°; O2-C3-N4-H18 -51°; C6-C7-N8-N9 -175°; C7-N8-N9-H25 -88°; C6-C7-C10-F11 -68° | 0.38
- 3: C1-O2-C3-N4 -66°; O2-C3-N4-H18 71°; C6-C7-N8-N9 48°; C7-N8-N9-H25 -32°; C6-C7-C10-F11 -67° | 0.53
- 4: C1-O2-C3-N4 59°; O2-C3-N4-H18 71°; C6-C7-N8-N9 -169°; C7-N8-N9-H25 -82°; C6-C7-C10-F11 -64° | 2.89
- 5: C1-O2-C3-N4 60°; O2-C3-N4-H18 50°; C6-C7-N8-N9 65°; C7-N8-N9-H25 32°; C6-C7-C10-F11 64° | 3.77

CO[C@@]1(N)CC[C@](NN)(C(F)(F)F)C1:

- 1: C1-O2-C3-N4 -64°; O2-C3-N4-H18 -55°; C6-C7-N8-N9 -61°; C7-N8-N9-H25 156°; C6-C7-C10-F11 178° | 0.00
- 2: C1-O2-C3-N4 175°; O2-C3-N4-H18 -62°; C6-C7-N8-N9 170°; C7-N8-N9-H25 85°; C6-C7-C10-F11 64° | 0.56
- 3: C1-O2-C3-N4 -172°; O2-C3-N4-H18 56°; C6-C7-N8-N9 -58°; C7-N8-N9-H25 -85°; C6-C7-C10-F11 180° | 1.56
- 4: C1-O2-C3-N4 60°; O2-C3-N4-H18 50°; C6-C7-N8-N9 -63°; C7-N8-N9-H25 88°; C6-C7-C10-F11 58° | 1.79
- 5: C1-O2-C3-N4 -67°; O2-C3-N4-H18 73°; C6-C7-N8-N9 175°; C7-N8-N9-H25 86°; C6-C7-C10-F11 -170° | 2.51

CO[C@]1(N)CC[C@@H](OC(F)(F)F)CC1:

- 1: C1-O2-C3-N4 -62°; O2-C3-N4-H18 -71°; C6-C7-O8-C9 -107°; C7-O8-C9-F10 178°; O2 on C3 axial; N4 on C3 equatorial; O8 on C7 axial | 0.00
- 2: C1-O2-C3-N4 66°; O2-C3-N4-H18 -71°; C6-C7-O8-C9 -173°; C7-O8-C9-F10 -80°; O2 on C3 axial; N4 on C3 equatorial; O8 on C7 axial | 0.92
- 3: C1-O2-C3-N4 -62°; O2-C3-N4-H18 -72°; C6-C7-O8-C9 -172°; C7-O8-C9-F10 42°; O2 on C3 axial; N4 on C3 equatorial; O8 on C7 axial | 2.44
- 4: C1-O2-C3-N4 -62°; O2-C3-N4-H18 -72°; C6-C7-O8-C9 -66°; C7-O8-C9-F10 -161°; O2 on C3 axial; N4 on C3 equatorial; O8 on C7 axial | 2.59
- 5: C1-O2-C3-N4 -65°; O2-C3-N4-H18 -51°; C6-C7-O8-C9 -68°; C7-O8-C9-F10 77°; O2 on C3 equatorial; N4 on C3 axial; O8 on C7 equatorial | 4.22